Spring of single atoms of C, Cl and Mg, C6Cl10Mg8, computed

Start (Å):
Mg (3.10, -0.10, -0.09); Mg (2.35, 1.89, 0.55); Mg (-1.08, 2.84, 1.15); C (-2.61, 1.62, 1.60); C (-2.91, -0.30, 2.02); Cl (-2.22, -1.99, 2.37); Cl (-0.51, -3.00, 2.86); Mg (1.30, -2.73, 3.22); Mg (2.78, -1.34, 3.71); C (3.02, 0.57, 4.12); Mg (2.03, 2.31, 4.45); Cl (0.35, 2.93, 4.97); Mg (-1.61, 2.53, 5.31); C (-2.85, 1.11, 5.75); C (-2.81, -0.81, 6.21); Cl (-1.87, -2.38, 6.53); Cl (-0.19, -3.13, 6.94); Cl (1.81, -2.48, 7.50); Mg (2.79, -0.92, 7.75); Cl (2.96, 1.12, 8.04); Cl (1.67, 2.61, 8.58); Cl (-0.24, 2.96, 9.05); Cl (-2.05, 2.23, 9.44); C (-3.10, 0.64, 9.84)

Relaxed: C5Cl9Mg8 and CCl
Energy released: 1084 kcal/mol, ±2%

Relaxed positions (Å):
Mg (0.65, -1.93, 1.46); Mg (2.56, 0.53, 2.72); Mg (0.30, 0.92, 0.83); C (-1.19, 0.88, 2.46); C (-2.29, 0.80, 3.01); Cl (-3.77, 0.66, 3.69); Cl (-2.33, -4.15, 4.04); Mg (-0.46, -2.98, 4.12); Mg (1.74, -1.19, 5.58); C (2.10, 0.73, 4.72); Mg (1.86, 2.62, 5.57); Cl (-0.39, 3.09, 5.28); Mg (-0.03, 0.82, 4.35); C (-0.57, -1.08, 5.48); C (-1.67, -1.30, 5.98); Cl (-3.12, -1.61, 6.65); Cl (1.63, -3.50, 5.11); Cl (3.76, -1.21, 7.07); Mg (3.86, 0.71, 5.80); Cl (4.09, 2.98, 6.50); Cl (1.59, 3.25, 8.32); Cl (-0.29, 3.41, 8.96); Cl (-3.16, 2.04, 7.26); C (-4.72, 1.67, 6.92)

Heated to 2200 K, 1.5 ps at each temperature: C6Cl8Mg8 and Cl2